Computed conformers (gas phase, atoms numbered as in the SMILES, hydrogens last, from a machine-learned potential, ±0.1 kcal/mol)

Nc1cc(S)ccn1:

conformer: shape, relative energy (kcal/mol)
- 1: H9-N1-C2-C3 164°; C3-C4-S5-H12 180°, 0.00
- 2: H9-N1-C2-C3 165°; C3-C4-S5-H12 1°, 0.08

Nc1ccnc(C(=O)O)c1:

- 1: H11-N1-C2-C3 -21°; N5-C6-C7-O8 180°; C6-C7-O9-H15 0°; hydrogen bond O9-H···N5 1.96 Å, 0.00
- 2: H11-N1-C2-C3 23°; N5-C6-C7-O8 -179°; C6-C7-O9-H15 180°, 4.63
- 3: H11-N1-C2-C3 -23°; N5-C6-C7-O8 -1°; C6-C7-O9-H15 180°, 6.15

Nc1ccnc(C2CC2)c1:

- 1: H11-N1-C2-C3 24°; N5-C6-C7-C8 -35°, 0.00
- 2: H11-N1-C2-C3 -24°; N5-C6-C7-C8 147°, 1.93

Nc1ccnc(CO)c1:

- 1: H10-N1-C2-C3 23°; N5-C6-C7-O8 -2°; C6-C7-O8-H16 2°; hydrogen bond O8-H···N5 1.96 Å, 0.00
- 2: H10-N1-C2-C3 -24°; N5-C6-C7-O8 178°; C6-C7-O8-H16 176°, 2.22